**Bond dissociation enthalpies of CC(=O)CC#CC[N+](=O)[O-], calculated (isolated molecules, 298.15 K, machine-learned potential, ±0.5 kcal/mol)**

bond: radicals formed | bond dissociation enthalpy (kcal/mol)
- C-C: [C]#CCC(C)=O + [CH2][N+](=O)[O-] | 121.9
- C-C: [CH2]C(C)=O + [C]#CC[N+](=O)[O-] | 121.0
- C-H: [CH2]C(=O)CC#CC[N+](=O)[O-] + hydrogen atom, [H] | 95.6
- C-H: CC(=O)CC#C[CH][N+](=O)[O-] + hydrogen atom, [H] | 86.9
- C-C: methyl radical, [CH3] + O=[C]CC#CC[N+](=O)[O-] | 86.7
- C-H: CC(=O)[CH]C#CC[N+](=O)[O-] + hydrogen atom, [H] | 84.5
- C-C: acetyl radical, C[C]=O + [CH2]C#CC[N+](=O)[O-] | 72.7
- C-N: [CH2]C#CCC(C)=O + O=[N+][O-] | 46.3